## Conformers (computed, gas phase, atoms numbered as in the SMILES, hydrogens last, ±0.004 eV)

### O=C(N[C@@H]1CCC[C@H]2NCNCC[C@H]21)C1CCCCCCC1

conformer,shape,ΔE (eV)
1,O1-C2-N3-C4 6°; C2-N3-C4-C5 -131°; O1-C2-C15-C16 -93°; N3 on C4 equatorial; N9 on C8 axial; C13 on C14 equatorial,0.000
2,O1-C2-N3-C4 6°; C2-N3-C4-C5 -164°; O1-C2-C15-C16 -86°; N3 on C4 axial; N9 on C8 equatorial; C13 on C14 axial,0.070
3,O1-C2-N3-C4 -3°; C2-N3-C4-C5 67°; O1-C2-C15-C16 119°; N3 on C4 equatorial; N9 on C8 axial; C13 on C14 equatorial,0.157
4,O1-C2-N3-C4 -176°; C2-N3-C4-C5 -164°; O1-C2-C15-C16 -59°; N3 on C4 axial; N9 on C8 equatorial; C13 on C14 axial,0.199

### O=COCc1ccncc1

conformer,shape,ΔE (eV)
1,O1-C2-O3-C4 1°; C2-O3-C4-C5 85°; O3-C4-C5-C6 -95°,0.000
2,O1-C2-O3-C4 0°; C2-O3-C4-C5 180°; O3-C4-C5-C6 89°,0.029
3,O1-C2-O3-C4 -175°; C2-O3-C4-C5 84°; O3-C4-C5-C6 13°,0.206

### C=C[C@@H](CF)C[C@H](C=C)C(C)(C)C

conformer,shape,ΔE (eV)
1,C1-C2-C3-C4 122°; C2-C3-C4-F5 67°; C2-C3-C6-C7 -180°; C3-C6-C7-C8 -54°; C6-C7-C8-C9 125°,0.000
2,C1-C2-C3-C4 122°; C2-C3-C4-F5 -58°; C2-C3-C6-C7 177°; C3-C6-C7-C8 -56°; C6-C7-C8-C9 121°,0.046
3,C1-C2-C3-C4 110°; C2-C3-C4-F5 -179°; C2-C3-C6-C7 61°; C3-C6-C7-C8 -106°; C6-C7-C8-C9 116°,0.060
4,C1-C2-C3-C4 120°; C2-C3-C4-F5 63°; C2-C3-C6-C7 66°; C3-C6-C7-C8 -129°; C6-C7-C8-C9 120°,0.087
5,C1-C2-C3-C4 118°; C2-C3-C4-F5 -66°; C2-C3-C6-C7 156°; C3-C6-C7-C8 -71°; C6-C7-C8-C9 -14°,0.088

### O=C(O)c1nccc(C(F)F)n1

conformer,shape,ΔE (eV)
1,O1-C2-O3-H13 -180°; O1-C2-C4-N5 179°; C7-C8-C9-F10 59°; hydrogen bond O3-H···N5 1.99 Å,0.000
2,O1-C2-O3-H13 -180°; O1-C2-C4-N5 -1°; C7-C8-C9-F10 59°; hydrogen bond O3-H···N12 2.00 Å,0.042
3,O1-C2-O3-H13 0°; O1-C2-C4-N5 -179°; C7-C8-C9-F10 58°,0.093
4,O1-C2-O3-H13 0°; O1-C2-C4-N5 -2°; C7-C8-C9-F10 59°,0.099